## Calculated enthalpies of isomers (gas phase, 298.15 K)

### C14H23NO3S (±0.3 kcal/mol)

| isomer | relative enthalpy (kcal/mol) |
| --- | --- |
| O=C(COC[C@H]1CCC[C@@H]2CCCS[C@H]21)N[C@@H]1CO1 | 4.0 |
| O=C(COC[C@H]1CCC[C@H]2CCCS[C@H]21)N[C@@H]1CO1 | 0.4 |
| O=C(COC[C@H]1CCC[C@@H]2CCCS[C@H]21)N[C@H]1CO1 | 1.1 |
| O=C(COC[C@H]1CCC[C@H]2CCCS[C@H]21)N[C@H]1CO1 | 0.0 |

### C18H24F2O (±0.3 kcal/mol)

| isomer | relative enthalpy (kcal/mol) |
| --- | --- |
| C[C@]12CCCC[C@H]1[C@@H](OCc1ccccc1C(F)F)CC2 | 0.5 |
| C[C@]12CCCC[C@@H]1[C@H](OCc1ccccc1C(F)F)CC2 | 2.6 |
| C[C@]12CCCC[C@@H]1[C@@H](OCc1ccccc1C(F)F)CC2 | 1.1 |
| C[C@]12CCCC[C@H]1[C@H](OCc1ccccc1C(F)F)CC2 | 0.0 |

### C16H21N5OS (±0.3 kcal/mol)

| isomer | relative enthalpy (kcal/mol) |
| --- | --- |
| C[C@H](c1nnns1)[C@@H]1CNCC[C@H](CC(=O)c2ccccn2)C1 | 0.9 |
| C[C@H](c1nnns1)[C@H]1CNCC[C@H](CC(=O)c2ccccn2)C1 | 2.9 |
| C[C@H](c1nnns1)[C@@H]1CNCC[C@@H](CC(=O)c2ccccn2)C1 | 0.0 |
| C[C@H](c1nnns1)[C@H]1CNCC[C@@H](CC(=O)c2ccccn2)C1 | 2.0 |

### C4H6F3NOS (±0.2 kcal/mol)

| isomer | relative enthalpy (kcal/mol) |
| --- | --- |
| CS/C=N/COC(F)(F)F | 0.0 |
| CS/C=N\COC(F)(F)F | 3.0 |

### C10H14F3N3O6SSi (±0.3 kcal/mol)

| isomer | relative enthalpy (kcal/mol) |
| --- | --- |
| C[C@H](O[C@@H](O)[Si@](C)(CS(C)(=O)=O)c1noc(C#N)n1)OC(F)(F)F | 3.6 |
| C[C@H](O[C@H](O)[Si@](C)(CS(C)(=O)=O)c1noc(C#N)n1)OC(F)(F)F | 0.0 |
| C[C@H](O[C@@H](O)[Si@@](C)(CS(C)(=O)=O)c1noc(C#N)n1)OC(F)(F)F | 1.2 |
| C[C@H](O[C@H](O)[Si@@](C)(CS(C)(=O)=O)c1noc(C#N)n1)OC(F)(F)F | 2.5 |

### C19H21N5 (±0.3 kcal/mol)

| isomer | relative enthalpy (kcal/mol) |
| --- | --- |
| CCc1cncc2cc3c(cc12)C[C@H]([C@H](NC)c1ccnnn1)C3 | 0.0 |
| CCc1cncc2cc3c(cc12)C[C@H]([C@@H](NC)c1ccnnn1)C3 | 0.0 |

### C8H7NO2 (±0.5 kcal/mol)

| isomer | relative enthalpy (kcal/mol) |
| --- | --- |
| CC#CC(=O)/C=C/[C@H](O)C#N | 43.7 |
| O=C=C(O)Cc1ccncc1 | 13.5 |
| C#CCC(=O)CCC(=O)C#N | 33.4 |
| N#CCC(=O)Cc1ccco1 | 0.0 |
| C#C[C@H](C=C)OC(=O)CC#N | 39.0 |
| C#CC[C@H](N=O)c1ccco1 | 86.1 |
| C=C/C=C(/C(=O)C#N)[C@H]1CO1 | 43.6 |
| CC#C/C(O)=C/C(=O)CC#N | 22.9 |

### C16H20N2OS (±0.3 kcal/mol)

| isomer | relative enthalpy (kcal/mol) |
| --- | --- |
| CC(=O)N[C@]12CCCC[C@]1(C#Cc1csc(C)n1)CC2 | 13.4 |
| CC(=O)N[C@]12CCCC[C@@]1(C#Cc1csc(C)n1)CC2 | 0.0 |